Acidities of O=CNC(=O)Nc1ccc(C(F)(F)F)cc1 (calculated, gas phase, 298.15 K, ±3 kJ/mol)

| ion formed | atom | deprotonation enthalpy (kJ/mol) |
| --- | --- | --- |
| O=CNC(=O)[N-]c1ccc(C(F)(F)F)cc1 | N | 1376 |
| O=C[N-]C(=O)Nc1ccc(C(F)(F)F)cc1 | N | 1389 |